Geometry, computed (isolated molecules, Å, at the energy minimum):

CS[C@]1(NO)CC[C@H](F)CC[C@H]1[P@](C)CCNc1ccccc1, C17H28FN2OPS:

51
CS[C@]1(NO)CC[C@H](F)CC[C@H]1[P@](C)CCNc1ccccc1
H 0.9619 0.8104 -3.5321
H 2.0300 2.2557 1.3491
C -0.0711 -1.1635 -1.7234
H -6.9010 -1.8520 -0.6802
H 0.8090 -2.1817 2.0143
H 4.0066 2.7865 0.2375
N 0.6359 -1.5452 1.2410
C -6.1236 -1.1811 -1.0191
H 0.1886 0.9172 0.2801
H 3.7133 0.9284 2.4460
H 3.6256 1.8772 -1.2043
P 1.4960 -0.2331 -1.4299
C 1.3034 -0.5350 4.2629
H 3.0806 -1.5158 0.7183
H 1.5810 2.6580 -0.2795
H 4.4709 -0.0790 -0.3236
C 2.0772 1.8955 0.3215
C -5.4241 0.9656 -1.8166
H 2.3755 -0.5784 4.4367
C -1.3740 -0.3780 -1.7115
H -7.4612 0.4773 -1.3388
C 1.2357 0.6077 0.2280
C 3.5453 1.8636 -0.1176
H 0.9119 -1.5355 4.0853
C 1.4534 -0.3527 1.4190
C 3.9910 0.1413 1.7422
C 1.1544 1.2056 -2.5339
H -5.6494 1.9842 -2.1017
C -3.7853 -0.7903 -1.5202
C -6.4412 0.1253 -1.3881
S 0.8930 0.5978 2.9226
H -3.3334 1.2020 -2.2083
C -4.8174 -1.6346 -1.0852
F 5.7104 1.2260 0.5413
H -4.5805 -2.6543 -0.8083
H 2.0148 1.8667 -2.6000
H -2.3161 -2.0191 -0.9313
C 2.8745 -0.8860 1.5872
H -1.3899 0.3446 -0.8865
H 2.8805 -1.5502 2.4537
C 4.4082 0.7269 0.4094
H 0.8169 -0.1345 5.1491
H 0.0542 -1.6485 -2.6945
N -2.4912 -1.2977 -1.6148
C -4.1050 0.5220 -1.8796
H -0.8670 -0.6340 2.0047
H -0.0998 -1.9533 -0.9754
O -0.7521 -1.2596 1.2655
H 4.8668 -0.3658 2.1474
H 0.2864 1.7858 -2.2188
H -1.4695 0.1874 -2.6393

Rotational constants (GHz): 0.412, 0.110, 0.097

CS[C@]1(NO)CC[C@H](F)CC[C@H]1[P@@](C)CCNc1ccccc1, C17H28FN2OPS:

51
CS[C@]1(NO)CC[C@H](F)CC[C@H]1[P@@](C)CCNc1ccccc1
C 2.2581 -1.2315 -0.1099
P -1.2416 -1.0630 -2.2692
C -0.6654 -2.8109 -2.2859
H -1.4258 -3.4104 -2.7857
C -0.8476 0.7384 2.8784
C 0.7590 -0.9284 -0.1244
C 3.1301 -0.0067 0.0437
C -0.2956 -0.4465 4.9097
H 0.1674 -0.4677 5.8850
C -2.4488 -1.5341 0.4033
H 0.2512 -2.8838 -2.8715
H 1.0144 -0.6162 -2.2138
H -0.6737 2.8085 -0.6776
H -3.2519 -0.3194 -1.1637
H 0.5233 3.8526 -4.1813
C -0.9479 -1.5663 4.4117
C 2.8647 1.1137 -0.9415
H 2.4883 -1.9124 0.7105
H 0.2450 1.5932 4.5001
H -0.9965 -2.4695 5.0047
S 0.4343 1.7042 -3.2511
C -1.5458 -1.5516 3.1545
F 4.4597 -0.4058 -0.1069
H 2.9224 0.7409 -1.9660
H -0.8219 1.6406 2.2795
O -2.0134 1.7258 -1.6062
H 3.0401 0.3862 1.0605
H 0.4920 -0.2886 0.7163
C 0.2815 -0.3152 -1.4541
N -2.0838 -0.3324 1.1184
C 1.5217 1.7936 -0.6815
H -0.4854 -3.2384 -1.2990
H -3.3851 -1.9296 0.8091
H 2.5405 -1.7365 -1.0376
H 3.6675 1.8412 -0.8220
C -2.6519 -1.2240 -1.0737
H -2.0529 -2.4352 2.7945
C -1.5032 -0.3949 2.3663
C -0.2536 0.7081 4.1291
H 1.5997 2.8577 -0.9033
C 0.6831 3.4891 -3.1690
H -3.2356 -2.0316 -1.5252
H -1.7010 1.8204 -2.5274
H 1.2769 1.7297 0.3828
H -0.0491 3.9668 -2.5191
C 0.3290 1.2307 -1.4617
H -1.7604 0.4344 0.5437
H 1.6904 3.7503 -2.8556
H 0.2394 -1.8663 0.0521
H -1.6989 -2.3230 0.5412
N -0.8427 1.8141 -0.8112

Rotational constants (GHz): 0.271, 0.176, 0.149

c1ccc(Oc2cccc3cncnc23)cc1, C14H10N2O:

27
c1ccc(Oc2cccc3cncnc23)cc1
C 3.0936 2.1664 -1.2951
C -0.9709 -2.8373 1.6245
N -3.3036 1.3117 1.0134
H -0.8234 -3.7777 2.1356
C -1.3131 -0.4163 0.2439
C -2.1367 -0.7569 1.3372
O 0.4969 -1.0708 -1.2275
C 1.3322 0.0259 -1.1939
C -1.9590 -1.9781 2.0267
C 1.7932 0.4761 -2.4241
N -1.4906 0.7406 -0.4469
H 3.7760 3.0027 -1.3341
C 1.7475 0.6228 -0.0118
H -3.8003 -0.0049 2.5037
C -0.2843 -1.3221 -0.1352
C 2.6269 1.7000 -0.0728
C -2.4562 1.5211 -0.0312
H 0.6571 -3.1772 0.2258
C -3.1341 0.1892 1.6695
H 3.0317 1.8999 -3.4263
C 2.6752 1.5461 -2.4692
H 1.4476 -0.0128 -3.3232
H 1.3892 0.2598 0.9411
H -2.6083 -2.2196 2.8572
H -2.6074 2.4441 -0.5742
H 2.9476 2.1713 0.8454
C -0.1267 -2.5038 0.5415

Rotational constants (GHz): 0.909, 0.352, 0.291